# Reaction enthalpies from bond strengths (computed, isolated molecules, 298.15 K, bond dissociation enthalpies in kJ/mol, ±2 kJ/mol)

NCCOC(=S)CC(N)=O + [H][H] -> NC=O + CC(=S)OCCN: ΔH -19.5 kJ/mol
  broken: C-C in NCCOC(=S)CC(N)=O 320.7, H-H in [H][H] 435.4
  formed: C-H in NC=O 392.6, C-H in CC(=S)OCCN 383.0

CC(=O)C=CC(C=O)CC#N + OO -> N#CCC(C=O)C=CC(=O)O + CO: ΔH -275.2 kJ/mol
  broken: C-C in CC(=O)C=CC(C=O)CC#N 359.9, O-O in OO 209.5
  formed: C-O in N#CCC(C=O)C=CC(=O)O 460.5, C-O in CO 384.1

CCc1ccc2nc(C(C)C)[nH]c2c1 + S -> CS + Cc1ccc2nc(C(C)C)[nH]c2c1: ΔH 19.0 kJ/mol
  broken: C-C in CCc1ccc2nc(C(C)C)[nH]c2c1 321.8, S-H in S 380.5
  formed: C-S in CS 311.1, C-H in Cc1ccc2nc(C(C)C)[nH]c2c1 372.2

C[Si](C)(C)OC=Cc1cccs1 + C -> CO[Si](C)(C)C + C=Cc1cccs1: ΔH 51.4 kJ/mol
  broken: O-C in C[Si](C)(C)OC=Cc1cccs1 471.6, C-H in C 438.0
  formed: O-C in CO[Si](C)(C)C 390.9, C-H in C=Cc1cccs1 467.3